Calculated positions (Å), relaxed molecules. Atoms in no particular order

32
C12H17O2P
H 0.311 0.682 -2.684
C -0.917 1.086 1.367
H 0.031 3.866 -1.861
H -2.097 -3.304 -1.417
H 1.921 -1.583 0.882
C 1.162 -2.577 -0.854
H -1.360 -1.268 2.705
C -1.214 -2.938 -0.912
O -2.057 0.733 1.162
H -1.195 1.342 -1.999
P 0.752 1.880 -0.678
C -0.208 -1.852 1.006
H 2.136 -2.658 -1.316
H -0.440 -0.100 -1.286
C 0.983 3.435 -1.554
H -1.184 2.935 0.338
H 0.321 -1.646 3.069
H 0.128 -3.527 -2.481
C -0.247 0.859 -1.766
C -0.360 2.324 0.702
H 1.511 4.133 -0.906
C 0.029 0.311 2.257
C -0.338 -1.167 2.343
H 0.258 2.894 1.400
C 0.036 -3.061 -1.510
H -2.307 -2.219 0.793
O 2.010 1.253 -0.220
C -1.333 -2.334 0.336
H 1.045 0.448 1.882
H 1.595 3.245 -2.434
C 1.040 -1.977 0.393
H -0.011 0.782 3.245

Bonds of each atom but hydrogen, with their lengths:
C2: O9 1.211, C20 1.512, C22 1.512
C6: H13 1.081, C25 1.390, C31 1.389
C8: H4 1.081, C25 1.391, C28 1.392
O9: C2 1.211
P11: C15 1.800, C19 1.796, C20 1.827, O27 1.478
C12: C23 1.508, C28 1.395, C31 1.396
C15: H3 1.089, P11 1.800, H21 1.089, H30 1.089
C19: H1 1.089, H10 1.089, P11 1.796, H14 1.090
C20: C2 1.512, P11 1.827, H16 1.088, H24 1.093
C22: C2 1.512, C23 1.525, H29 1.092, H32 1.095
C23: H7 1.089, C12 1.508, H17 1.091, C22 1.525
C25: C6 1.390, C8 1.391, H18 1.081
O27: P11 1.478
C28: C8 1.392, C12 1.395, H26 1.082
C31: H5 1.082, C6 1.389, C12 1.396

Double bonds: C2=O9, P11=O27
Aromatic bonds: C6:C25, C6:C31, C8:C25, C8:C28, C12:C28, C12:C31

SMILES: CP(C)(=O)CC(=O)CCc1ccccc1

Atoms in the order of the SMILES: C15, P11, C19, O27, C20, C2, O9, C22, C23, C12, C31, C6, C25, C8, C28


28
C12H12ClNO2
H 2.836 0.511 2.347
H -0.250 -2.466 0.391
H 1.393 2.245 3.225
C -1.879 0.559 1.265
H -3.329 -0.516 0.176
C 0.474 -1.242 -2.670
C 1.838 0.488 1.906
O -0.812 0.256 2.048
C 0.585 -2.026 -1.530
H 1.339 1.903 -1.258
H -2.315 -1.538 1.219
C -2.318 -0.691 0.536
C -1.464 -0.164 -1.768
C -0.339 -1.864 -0.504
H 1.384 -2.749 -1.450
Cl 1.631 -1.423 -3.945
C 1.197 1.737 -0.200
H 2.687 0.279 -0.107
C 0.956 1.418 2.677
C -1.368 -0.934 -0.611
C 1.940 0.840 0.443
H 1.466 -0.533 2.000
N -0.316 1.396 2.760
H 0.427 2.314 0.295
H -0.620 0.287 -3.697
O -2.336 1.654 1.116
H -2.256 0.569 -1.858
C -0.548 -0.312 -2.802

Bonds of each atom but hydrogen, with their lengths:
C4: O8 1.358, C12 1.512, O26 1.196
C6: C9 1.388, Cl16 1.731, C28 1.388
C7: H1 1.091, C19 1.496, C21 1.508, H22 1.091
O8: C4 1.358, N23 1.433
C9: C6 1.388, C14 1.390, H15 1.081
C12: C4 1.512, H5 1.087, H11 1.088, C20 1.509
C13: C20 1.393, H27 1.083, C28 1.389
C14: H2 1.082, C9 1.390, C20 1.391
Cl16: C6 1.731
C17: H10 1.080, C21 1.330, H24 1.082
C19: H3 1.084, C7 1.496, N23 1.275
C20: C12 1.509, C13 1.393, C14 1.391
C21: C7 1.508, C17 1.330, H18 1.084
N23: O8 1.433, C19 1.275
O26: C4 1.196
C28: C6 1.388, C13 1.389, H25 1.079

Double bonds: C4=O26, C17=C21, C19=N23
Aromatic bonds: C6:C9, C6:C28, C9:C14, C13:C20, C13:C28, C14:C20

SMILES: C=CC/C=N\OC(=O)Cc1ccc(Cl)cc1

Atoms in the order of the SMILES: C17, C21, C7, C19, N23, O8, C4, O26, C12, C20, C13, C28, C6, Cl16, C9, C14


30
C12H13NO4
O 3.711 2.342 -2.725
C -2.340 -0.240 1.345
C -4.186 -1.873 1.749
H -3.170 -1.519 -0.129
N -1.481 0.330 0.389
H -4.470 -1.326 2.646
H 1.238 2.659 -3.030
H -0.567 1.700 -1.601
C 2.135 0.444 -0.008
H 5.303 1.025 -2.530
O -2.188 -0.107 2.539
C -3.268 -2.991 2.162
C -0.231 0.138 0.581
O -2.198 -3.234 1.667
H 2.393 -0.176 0.841
H -4.214 -0.207 0.378
C 3.151 0.975 -0.798
C -3.518 -0.964 0.741
H 0.111 -0.474 1.419
H 5.375 2.472 -1.491
C 0.473 1.506 -1.385
C 1.467 2.036 -2.177
C 2.814 1.773 -1.887
C 5.081 2.091 -2.471
H -5.092 -2.321 1.341
H 5.629 2.619 -3.243
C 0.797 0.702 -0.283
O -3.791 -3.725 3.162
H -3.144 -4.414 3.358
H 4.181 0.761 -0.558

Bonds of each atom but hydrogen, with their lengths:
O1: C23 1.353, C24 1.416
C2: N5 1.406, O11 1.211, C18 1.509
C3: H6 1.088, C12 1.504, C18 1.513, H25 1.090
N5: C2 1.406, C13 1.279
C9: H15 1.082, C17 1.392, C27 1.390
O11: C2 1.211
C12: C3 1.504, O14 1.204, O28 1.346
C13: N5 1.279, H19 1.093, C27 1.456
O14: C12 1.204
C17: C9 1.392, C23 1.392, H30 1.079
C18: C2 1.509, C3 1.513, H4 1.089, H16 1.091
C21: H8 1.080, C22 1.377, C27 1.402
C22: H7 1.081, C21 1.377, C23 1.403
C23: O1 1.353, C17 1.392, C22 1.403
C24: O1 1.416, H10 1.090, H20 1.092, H26 1.084
C27: C9 1.390, C13 1.456, C21 1.402
O28: C12 1.346, H29 0.965

Double bonds: C2=O11, N5=C13, C12=O14
Aromatic bonds: C9:C17, C9:C27, C17:C23, C21:C22, C21:C27, C22:C23

SMILES: COc1ccc(/C=N/C(=O)CCC(=O)O)cc1

Atoms in the order of the SMILES: C24, O1, C23, C22, C21, C27, C13, N5, C2, O11, C18, C3, C12, O14, O28, C9, C17


21
C8H12O
H -0.604 -0.023 -1.357
H -0.090 -1.811 2.458
H -1.572 -1.491 0.309
H -2.482 1.560 -1.001
C 0.098 3.438 -1.334
C -0.676 2.622 -0.901
C -1.587 1.607 -0.381
C 0.546 -2.090 1.628
C 0.221 0.152 0.627
C -0.954 0.221 -0.348
C 0.830 -1.222 0.652
C 1.729 -1.579 -0.494
H 0.966 0.892 0.327
H 2.590 -0.909 -0.521
H 1.214 -1.469 -1.450
H 0.961 -3.088 1.630
H 2.088 -2.602 -0.413
H -0.149 0.419 1.618
H -1.907 1.871 0.629
O -1.988 -0.666 0.037
H 0.769 4.167 -1.714

Bonds of each atom but hydrogen, with their lengths:
C5: C6 1.205, H21 1.061
C6: C5 1.205, C7 1.460
C7: H4 1.090, C6 1.460, C10 1.524, H19 1.092
C8: H2 1.082, C11 1.337, H16 1.081
C9: C10 1.528, C11 1.503, H13 1.092, H18 1.091
C10: H1 1.095, C7 1.524, C9 1.528, O20 1.416
C11: C8 1.337, C9 1.503, C12 1.500
C12: C11 1.500, H14 1.091, H15 1.091, H17 1.087
O20: H3 0.963, C10 1.416

Double bond: C8=C11
Triple bond: C5#C6

SMILES: C#CC[C@H](O)CC(=C)C

Atoms in the order of the SMILES: C5, C6, C7, C10, O20, C9, C11, C8, C12